A relaxed molecule: calculated positions (Å); atoms in the order of the SMILES, hydrogens last

atom,x (Å),y (Å),z (Å)
C1,-0.556,2.985,0.824
C2,-0.245,1.936,0.050
C3,-0.218,0.594,0.619
C4,0.123,-0.526,-0.043
C5,0.165,-1.859,0.524
C6,0.532,-3.011,-0.128
C7,0.472,-4.166,0.696
C8,0.058,-3.875,1.964
S9,-0.258,-2.202,2.162
C10,0.089,2.088,-1.412
N11,-0.053,3.462,-1.877
H12,-0.795,2.841,1.869
H13,-0.550,3.991,0.434
H14,-0.487,0.525,1.668
H15,0.401,-0.476,-1.089
H16,0.834,-3.019,-1.164
H17,0.721,-5.162,0.365
H18,-0.080,-4.550,2.791
H19,-0.526,1.375,-1.975
H20,1.128,1.787,-1.563
H21,0.275,3.534,-2.831
H22,-1.030,3.726,-1.886

Bonds of each atom but hydrogen, with their lengths:
C1: C2 1.340, H12 1.082, H13 1.079
C2: C1 1.340, C3 1.458, C10 1.507
C3: C2 1.458, C4 1.345, H14 1.085
C4: C3 1.345, C5 1.449, H15 1.083
C5: C4 1.449, C6 1.374, S9 1.726
C6: C5 1.374, C7 1.420, H16 1.079
C7: C6 1.420, C8 1.365, H17 1.079
C8: C7 1.365, S9 1.714, H18 1.076
S9: C5 1.726, C8 1.714
C10: C2 1.507, N11 1.457, H19 1.097, H20 1.092
N11: C10 1.457, H21 1.011, H22 1.012

Double bonds: C1=C2, C3=C4
Aromatic bonds: C5:C6, C5:S9, C6:C7, C7:C8, C8:S9

C3=C4 E: C2 and C5 on opposite sides

SMILES: C=C(/C=C/c1cccs1)CN